Enthalpies of homolysis, computed (gas phase, 298.15 K, some bonds left out, from a machine-learned potential, ±2 kJ/mol)

CS(=O)(=O)C1CCCNC1C(=O)Oc1cc(O)on1:

bond,radicals formed,enthalpy of homolysis (kJ/mol)
C-S,[CH3] + O=C(Oc1cc(O)on1)C1NCCCC1[S](=O)=O,294.4
C-S,C[S](=O)=O + O=C(Oc1cc(O)on1)C1[CH]CCCN1,302.0
C-O,CS(=O)(=O)C1CCCNC1[C]=O + [O]c1cc(O)on1,323.4
O-H,CS(=O)(=O)C1CCCNC1C(=O)Oc1cc([O])on1 + [H],325.2
C-C,CS(=O)(=O)C1[CH]NCCC1 + O=[C]Oc1cc(O)on1,349.9
C-H,CS(=O)(=O)C1CC[CH]NC1C(=O)Oc1cc(O)on1 + [H],393.7
N-H,CS(=O)(=O)C1CCC[N]C1C(=O)Oc1cc(O)on1 + [H],408.7
C-H,CS(=O)(=O)C1[CH]CCNC1C(=O)Oc1cc(O)on1 + [H],410.1
C-H,CS(=O)(=O)[C]1CCCNC1C(=O)Oc1cc(O)on1 + [H],410.1
C-H,CS(=O)(=O)C1C[CH]CNC1C(=O)Oc1cc(O)on1 + [H],419.4
C-H,[CH2]S(=O)(=O)C1CCCNC1C(=O)Oc1cc(O)on1 + [H],437.0
C-O,CS(=O)(=O)C1CCCNC1C(=O)Oc1c[c]on1 + [OH],497.8
C-H,CS(=O)(=O)C1CCCNC1C(=O)Oc1[c]c(O)on1 + [H],520.0

ON=CC1CCCCC1:

bond,radicals formed,enthalpy of homolysis (kJ/mol)
N-O,[OH] + [N]=CC1CCCCC1,256.7
C-H,ON=C[C]1CCCCC1 + [H],347.2
O-H,[O]N=CC1CCCCC1 + [H],352.7
C-C,[CH]=NO + [CH]1CCCCC1,404.0
C-H,ON=CC1C[CH]CCC1 + [H],414.5
C-H,ON=CC1CC[CH]CC1 + [H],414.8
C-H,ON=CC1[CH]CCCC1 + [H],416.4
C-H,ON=[C]C1CCCCC1 + [H],435.0

N#CCCCBr:

bond,radicals formed,enthalpy of homolysis (kJ/mol)
C-Br,[CH2]CCC#N + [Br],298.7
C-C,[CH2]C#N + [CH2]CBr,340.1
C-C,[CH2]CC#N + [CH2]Br,381.4
C-H,N#C[CH]CCBr + [H],394.4
C-H,N#CC[CH]CBr + [H],410.3
C-H,N#CCC[CH]Br + [H],415.8
C-C,[C]#N + [CH2]CCBr,507.5

NCc1cc2ccc(N)cc2o1:

bond,radicals formed,enthalpy of homolysis (kJ/mol)
C-N,[NH2] + [CH2]c1cc2ccc(N)cc2o1,288.2
C-H,N[CH]c1cc2ccc(N)cc2o1 + [H],333.1
N-H,[NH]c1ccc2cc(CN)oc2c1 + [H],369.9
N-H,[NH]Cc1cc2ccc(N)cc2o1 + [H],423.3
C-N,NCc1cc2cc[c]cc2o1 + [NH2],433.5
C-C,[CH2]N + Nc1ccc2c[c]oc2c1,439.9
C-H,NCc1cc2[c]cc(N)cc2o1 + [H],473.7
C-H,NCc1cc2c[c]c(N)cc2o1 + [H],475.7
C-H,NCc1cc2ccc(N)[c]c2o1 + [H],483.8
C-H,NCc1[c]c2ccc(N)cc2o1 + [H],501.4

CSC(NC(=O)c1ccccc1)C(C)C:

bond,radicals formed,enthalpy of homolysis (kJ/mol)
C-S,C[S] + CC(C)[CH]NC(=O)c1ccccc1,284.8
C-S,[CH3] + CC(C)C([S])NC(=O)c1ccccc1,314.0
C-C,CS[CH]NC(=O)c1ccccc1 + C[CH]C,336.4
C-C,C[CH]C(NC(=O)c1ccccc1)SC + [CH3],370.4
C-N,CS[CH]C(C)C + [NH]C(=O)c1ccccc1,376.0
C-H,CS[C](NC(=O)c1ccccc1)C(C)C + [H],388.7
C-H,[CH2]SC(NC(=O)c1ccccc1)C(C)C + [H],399.2
C-N,CSC([NH])C(C)C + O=[C]c1ccccc1,401.9
C-H,CSC(NC(=O)c1ccccc1)[C](C)C + [H],406.2
C-C,CSC(N[C]=O)C(C)C + [c]1ccccc1,423.9
C-H,[CH2]C(C)C(NC(=O)c1ccccc1)SC + [H],424.0
N-H,CSC([N]C(=O)c1ccccc1)C(C)C + [H],435.2
C-H,CSC(NC(=O)c1[c]cccc1)C(C)C + [H],463.1
C-H,CSC(NC(=O)c1c[c]ccc1)C(C)C + [H],472.3
C-H,CSC(NC(=O)c1cc[c]cc1)C(C)C + [H],472.4

c1ccc(C2COCO2)cc1:

bond,radicals formed,enthalpy of homolysis (kJ/mol)
C-H,c1ccc([C]2COCO2)cc1 + [H],346.6
C-H,[CH]1OCC(c2ccccc2)O1 + [H],390.8
C-H,[CH]1OCOC1c1ccccc1 + [H],400.2
C-C,[c]1ccccc1 + [CH]1COCO1,415.9
C-H,[c]1cccc(C2COCO2)c1 + [H],471.1
C-H,[c]1ccc(C2COCO2)cc1 + [H],472.6
C-H,[c]1ccccc1C1COCO1 + [H],473.3